Calculated geometry and vibrations (isolated molecules, Å, at the energy minimum)

CO/C=C\C=C\c1ccc(N)cc1, C11H13NO

26
C11H13NO
H -2.689 -4.578 -2.596
C -0.881 -1.117 -2.448
C 0.475 0.599 1.465
H 1.712 4.247 1.340
C -0.007 0.668 -1.007
H 0.133 -0.425 1.523
C -0.444 -0.595 -1.173
H 0.013 1.318 -1.877
N 1.870 3.142 3.755
C 1.369 2.541 2.597
H 1.508 2.750 4.609
C -1.329 -2.367 -2.636
H 0.929 0.669 3.554
H -0.852 -0.470 -3.314
O -1.433 -3.254 -1.612
H -0.958 -5.002 -2.622
C -1.761 -4.570 -2.022
C 0.457 1.275 0.237
H -1.645 -2.726 -3.608
C 1.360 3.224 1.382
H 1.800 4.146 3.760
H -0.481 -1.278 -0.334
C 0.910 2.597 0.229
H -1.892 -5.156 -1.119
H 0.911 3.146 -0.704
C 0.922 1.216 2.620

Harmonic vibrations (cm^-1): 22, 36, 56, 79, 138, 162, 172, 203, 273, 277, 327, 358, 389, 413, 442, 479, 541, 560, 638, 652, 706, 730, 758, 813, 824, 835, 870, 874, 915, 951, 969, 971, 995, 1031, 1091, 1142, 1147, 1163, 1184, 1198, 1210, 1243, 1283, 1302, 1310, 1325, 1346, 1360, 1433, 1470, 1491, 1505, 1514, 1556, 1624, 1654, 1663, 1671, 1698, 3020, 3088, 3134, 3156, 3161, 3166, 3169, 3178, 3183, 3193, 3196, 3563, 3665
Zero-point energy: 5.884 eV
Entropy at 298.15 K (vibrations below 60 cm^-1 counted as 60): 478.5 J/(mol K)
Rotational constants (GHz): 2.576, 0.261, 0.237

O=C=NCC(=O)O, C3H3NO3

10
C3H3NO3
O -1.025 -1.005 -0.532
C -0.670 0.140 -0.563
H 0.119 1.515 0.846
O 0.978 -2.584 1.432
C 0.997 -1.450 1.163
C 0.494 0.710 0.213
N 1.174 -0.262 1.005
H 1.185 1.167 -0.496
H -1.992 0.675 -1.769
O -1.260 1.095 -1.300

Harmonic vibrations (cm^-1): 51, 93, 115, 307, 452, 508, 595, 617, 646, 701, 874, 961, 1010, 1172, 1273, 1327, 1433, 1473, 1500, 1833, 2322, 3068, 3105, 3775
Zero-point energy: 1.811 eV
Entropy at 298.15 K (vibrations below 60 cm^-1 counted as 60): 348.1 J/(mol K)
Rotational constants (GHz): 6.933, 1.754, 1.412

O=CCC(=O)S, C3H4O2S

10
C3H4O2S
O 0.546 0.316 1.684
H -1.728 1.002 0.520
C -1.432 0.597 -0.460
H 0.511 1.372 -0.783
H 1.866 -1.878 1.612
C 0.057 0.388 -0.650
S 1.525 -1.728 0.326
H 0.233 -0.215 -1.537
C 0.663 -0.201 0.604
O -2.241 0.346 -1.315

Harmonic vibrations (cm^-1): 35, 85, 208, 308, 392, 445, 488, 566, 714, 825, 874, 1018, 1062, 1089, 1205, 1305, 1409, 1452, 1751, 1788, 2706, 2980, 3053, 3140
Zero-point energy: 1.791 eV
Entropy at 298.15 K (vibrations below 60 cm^-1 counted as 60): 347.8 J/(mol K)
Rotational constants (GHz): 5.825, 1.600, 1.353

CS(=O)(=O)[C@H]1CCN[C@H]1/C(NN)=C(/CC(=O)c1ccsn1)NN, C12H20N6O3S2

43
C12H20N6O3S2
C -1.793 -2.523 0.957
H -1.397 -1.379 -1.863
H 1.663 -1.535 -1.866
N 0.794 2.936 1.161
H -3.184 -2.946 -0.651
H -2.235 2.403 -1.789
H -0.040 2.985 -1.193
H 0.913 2.654 -2.661
H -3.402 1.647 -0.964
C 2.598 2.446 2.772
H -1.844 -1.992 1.910
O 0.092 -0.167 1.906
C -3.060 -2.215 0.151
C 0.140 0.893 -1.718
N -2.834 -0.902 -0.430
H 1.841 0.541 -2.684
C -0.904 0.497 -0.958
O 1.760 -0.926 0.234
N -1.617 1.429 -0.139
C 0.671 2.310 -1.655
H 1.123 -1.630 -3.425
H -0.180 -2.673 -0.523
N 0.922 -1.264 -2.505
O 3.018 1.963 -1.395
H -1.002 2.052 0.364
N -2.579 2.227 -0.848
C 1.094 -2.553 2.120
H 1.936 -2.178 2.698
C 1.962 2.252 -0.865
C -1.445 -0.914 -0.883
C -0.687 -1.921 0.081
H 1.404 -3.395 1.508
C 2.968 2.165 1.486
S 0.618 -1.209 1.068
C 1.899 2.460 0.605
H 3.916 1.766 1.167
H -3.963 -2.220 0.758
H 3.171 2.331 3.677
H 0.271 -2.818 2.777
N 0.908 0.151 -2.620
S 1.004 3.033 2.777
H -2.876 -0.198 0.305
H -1.643 -3.584 1.153

Harmonic vibrations (cm^-1): 35, 39, 57, 62, 68, 94, 99, 111, 118, 140, 151, 172, 180, 196, 210, 217, 234, 242, 263, 275, 291, 300, 324, 344, 368, 375, 397, 446, 478, 488, 498, 515, 523, 555, 562, 577, 614, 642, 669, 674, 689, 712, 747, 761, 786, 796, 831, 849, 869, 879, 897, 916, 923, 930, 943, 958, 960, 968, 974, 982, 1006, 1009, 1036, 1057, 1078, 1098, 1113, 1128, 1143, 1162, 1171, 1203, 1210, 1229, 1248, 1272, 1277, 1287, 1303, 1309, 1317, 1334, 1338, 1349, 1350, 1357, 1365, 1375, 1384, 1454, 1461, 1464, 1468, 1489, 1494, 1505, 1511, 1523, 1567, 1663, 1696, 1708, 1732, 3038, 3047, 3060, 3074, 3084, 3108, 3116, 3118, 3162, 3166, 3178, 3241, 3258, 3419, 3443, 3460, 3499, 3526, 3549, 3581
Zero-point energy: 9.444 eV
Entropy at 298.15 K (vibrations below 60 cm^-1 counted as 60): 657.3 J/(mol K)
Rotational constants (GHz): 0.320, 0.209, 0.192

CS(=O)(=O)[C@H]1CCN[C@H]1/C(NN)=C(\CC(=O)c1ccsn1)NN, C12H20N6O3S2

43
C12H20N6O3S2
H 3.728 0.197 -0.077
H -1.287 -2.744 4.475
H -0.728 -0.916 -3.378
N -0.603 2.104 0.222
C -0.980 -1.711 0.283
C -0.163 -2.095 2.689
H 2.797 1.984 -2.351
S 1.951 -1.484 3.696
H 0.935 -2.130 5.833
C -0.367 -2.360 4.067
C 1.089 0.407 -0.324
H -1.624 2.791 -1.353
N 2.008 1.427 0.192
N -3.634 -0.571 0.521
H 3.584 0.413 -2.497
C 3.286 1.134 -0.441
O 1.152 0.934 -4.315
H -2.634 1.075 0.955
C -1.233 -0.232 0.391
N -1.823 2.546 -0.386
C 0.762 -2.051 4.773
H -1.585 0.534 -3.964
H 0.196 2.627 -0.114
H 0.033 -1.913 -0.056
C 1.494 0.324 -1.829
S 0.460 1.093 -3.067
H -1.538 0.183 -2.204
C 2.885 0.994 -1.904
H 1.349 -0.567 0.096
H 2.051 1.378 1.203
N -2.461 0.083 1.006
H 1.537 -0.719 -2.144
H 3.997 1.942 -0.278
H -3.658 -1.504 0.910
C -1.196 -2.343 1.642
H -2.097 3.391 0.095
O -2.175 -3.008 1.910
H -3.605 -0.652 -0.491
O 0.089 2.417 -2.643
H -1.678 -2.189 -0.405
C -1.004 0.110 -3.147
C -0.335 0.724 0.062
N 1.028 -1.623 2.350

Harmonic vibrations (cm^-1): 18, 20, 26, 48, 50, 57, 68, 109, 118, 143, 154, 166, 174, 183, 186, 208, 226, 238, 268, 278, 294, 317, 323, 337, 374, 380, 392, 408, 454, 486, 489, 499, 518, 527, 569, 585, 616, 646, 655, 670, 691, 711, 754, 768, 783, 800, 812, 840, 856, 879, 892, 902, 921, 926, 929, 950, 954, 962, 978, 985, 999, 1012, 1063, 1069, 1079, 1099, 1104, 1137, 1152, 1175, 1184, 1210, 1218, 1234, 1256, 1264, 1282, 1291, 1304, 1319, 1325, 1328, 1347, 1349, 1354, 1364, 1380, 1385, 1404, 1438, 1449, 1455, 1466, 1475, 1491, 1515, 1524, 1527, 1545, 1672, 1681, 1720, 1748, 2968, 3035, 3055, 3061, 3073, 3079, 3108, 3137, 3147, 3162, 3174, 3242, 3258, 3437, 3453, 3517, 3521, 3558, 3564, 3583
Zero-point energy: 9.429 eV
Entropy at 298.15 K (vibrations below 60 cm^-1 counted as 60): 670.7 J/(mol K)
Rotational constants (GHz): 0.353, 0.160, 0.131

CS(=O)(=O)[C@H]1CCN[C@@H]1/C(NN)=C(/CC(=O)c1ccsn1)NN, C12H20N6O3S2

43
C12H20N6O3S2
H 1.138 -2.902 -0.508
C 3.430 -0.354 -0.063
N -0.346 -1.767 1.609
O -3.333 -0.536 1.425
H -0.162 -2.986 3.154
H -3.040 2.793 -1.195
H 0.025 0.217 -3.111
C -2.825 -1.798 -0.793
S 4.343 1.065 1.671
N 0.392 -2.265 2.716
C -0.950 0.892 0.400
N 0.790 0.228 -1.250
N 0.279 -0.469 -2.409
S -3.411 -0.337 -0.002
C 4.999 1.292 0.116
C 2.605 -1.407 -0.726
C -2.230 0.924 -0.449
H -2.766 -1.622 -1.863
H 4.606 0.329 -1.802
H 1.065 -0.997 -2.784
H 5.770 2.018 -0.084
C -2.807 2.339 -0.236
O -4.671 0.015 -0.592
C 0.432 -1.211 0.590
H -1.153 -1.211 1.865
C 4.396 0.426 -0.750
H -1.549 4.104 0.129
H -1.855 -2.070 -0.387
C -1.686 3.090 0.499
H -3.567 -2.560 -0.567
H -1.918 3.140 1.568
O 2.892 -1.772 -1.852
H -1.242 0.693 1.438
C 0.097 -0.075 -0.050
C 1.546 -2.094 0.100
H 0.247 2.482 0.902
N 3.299 -0.122 1.232
H 0.560 -1.529 3.393
H -3.725 2.318 0.347
N -0.493 2.279 0.240
H 0.786 1.229 -1.402
H -1.989 0.746 -1.496
H 2.023 -2.534 0.978

Harmonic vibrations (cm^-1): 16, 28, 46, 51, 53, 66, 78, 95, 111, 129, 150, 159, 164, 171, 195, 201, 216, 230, 239, 263, 275, 287, 295, 311, 334, 344, 389, 427, 457, 476, 485, 491, 512, 538, 558, 588, 616, 641, 654, 669, 685, 728, 741, 763, 774, 778, 796, 836, 842, 846, 877, 904, 918, 927, 931, 951, 969, 977, 986, 996, 1017, 1034, 1058, 1070, 1076, 1100, 1104, 1131, 1136, 1150, 1171, 1203, 1208, 1212, 1258, 1276, 1288, 1303, 1306, 1318, 1325, 1327, 1329, 1354, 1363, 1378, 1385, 1389, 1414, 1434, 1448, 1448, 1456, 1465, 1502, 1504, 1525, 1531, 1531, 1664, 1679, 1730, 1740, 2998, 3002, 3052, 3062, 3087, 3091, 3103, 3106, 3140, 3168, 3183, 3240, 3256, 3414, 3464, 3508, 3511, 3519, 3541, 3590
Zero-point energy: 9.398 eV
Entropy at 298.15 K (vibrations below 60 cm^-1 counted as 60): 678.6 J/(mol K)
Rotational constants (GHz): 0.398, 0.143, 0.135